Enthalpies of homolysis, calculated (gas phase, 298.15 K, some bonds left out, ±1.9 kJ/mol):

CC(C)CF:

| bond | radicals formed | enthalpy of homolysis (kJ/mol) |
| --- | --- | --- |
| C-C | [CH3] + C[CH]CF | 372.4 |
| C-C | C[CH]C + [CH2]F | 378.4 |
| C-H | C[C](C)CF + [H] | 406.0 |
| C-H | CC(C)[CH]F + [H] | 416.4 |
| C-H | [CH2]C(C)CF + [H] | 425.5 |
| C-F | [CH2]C(C)C + [F] | 473.8 |

CCOC1CCCC(C(C)c2cnnc3ncccc23)C1:

| bond | radicals formed | enthalpy of homolysis (kJ/mol) |
| --- | --- | --- |
| C-C | CCOC1C[CH]CCC1 + C[CH]c1cnnc2ncccc12 | 311.9 |
| C-C | CCOC1CCCC([CH]c2cnnc3ncccc23)C1 + [CH3] | 316.0 |
| C-O | [CH2]C + CC(c1cnnc2ncccc12)C1CCCC([O])C1 | 362.9 |
| C-C | [CH3] + [CH2]OC1CCCC(C(C)c2cnnc3ncccc23)C1 | 364.6 |
| C-O | CC[O] + CC(c1cnnc2ncccc12)C1C[CH]CCC1 | 365.7 |
| C-H | CCOC1CCCC([C](C)c2cnnc3ncccc23)C1 + [H] | 366.0 |
| C-H | C[CH]OC1CCCC(C(C)c2cnnc3ncccc23)C1 + [H] | 395.4 |
| C-H | CCOC1CCC[C](C(C)c2cnnc3ncccc23)C1 + [H] | 396.6 |
| C-H | CCO[C]1CCCC(C(C)c2cnnc3ncccc23)C1 + [H] | 401.5 |
| C-H | CCOC1CC[CH]C(C(C)c2cnnc3ncccc23)C1 + [H] | 415.1 |
| C-H | CCOC1C[CH]CC(C(C)c2cnnc3ncccc23)C1 + [H] | 415.2 |
| C-H | CCOC1[CH]C(C(C)c2cnnc3ncccc23)CCC1 + [H] | 416.5 |
| C-H | CCOC1[CH]CCC(C(C)c2cnnc3ncccc23)C1 + [H] | 417.1 |
| C-C | C[CH]C1CCCC(OCC)C1 + [c]1cnnc2ncccc12 | 419.1 |
| C-H | [CH2]C(c1cnnc2ncccc12)C1CCCC(OCC)C1 + [H] | 424.7 |
| C-H | [CH2]COC1CCCC(C(C)c2cnnc3ncccc23)C1 + [H] | 428.6 |
| C-H | CCOC1CCCC(C(C)c2cnnc3n[c]ccc23)C1 + [H] | 443.2 |
| C-H | CCOC1CCCC(C(C)c2[c]nnc3ncccc23)C1 + [H] | 456.9 |
| C-H | CCOC1CCCC(C(C)c2cnnc3ncc[c]c23)C1 + [H] | 462.2 |
| C-H | CCOC1CCCC(C(C)c2cnnc3nc[c]cc23)C1 + [H] | 474.3 |

Cc1c[nH]c(CN)n1:

| bond | radicals formed | enthalpy of homolysis (kJ/mol) |
| --- | --- | --- |
| C-N | [CH2]c1nc(C)c[nH]1 + [NH2] | 312.3 |
| C-H | Cc1c[nH]c([CH]N)n1 + [H] | 341.2 |
| C-H | [CH2]c1c[nH]c(CN)n1 + [H] | 378.7 |
| N-H | Cc1c[nH]c(C[NH])n1 + [H] | 417.3 |
| C-C | Cc1c[nH][c]n1 + [CH2]N | 431.7 |
| C-C | [CH3] + NCc1n[c]c[nH]1 | 457.3 |
| C-H | Cc1[c][nH]c(CN)n1 + [H] | 502.2 |

CC(=O)NCC=[N+]=[N-]:

| bond | radicals formed | enthalpy of homolysis (kJ/mol) |
| --- | --- | --- |
| C-H | CC(=O)N[CH]C=[N+]=[N-] + [H] | 278.8 |
| C-N | CC([NH])=O + [CH2]C=[N+]=[N-] | 323.9 |
| C-C | [CH2]NC(C)=O + [CH]=[N+]=[N-] | 333.7 |
| C-C | [CH3] + [N-]=[N+]=CCN[C]=O | 371.3 |
| C-H | CC(=O)NC[C]=[N+]=[N-] + [H] | 403.4 |
| C-N | C[C]=O + [N-]=[N+]=CC[NH] | 406.8 |
| C-H | [CH2]C(=O)NCC=[N+]=[N-] + [H] | 411.7 |
| N-H | CC(=O)[N]CC=[N+]=[N-] + [H] | 442.7 |

COC(O)CCN:

| bond | radicals formed | enthalpy of homolysis (kJ/mol) |
| --- | --- | --- |
| C-O | [CH3] + NCCC([O])O | 350.9 |
| C-C | [CH2]C(O)OC + [CH2]N | 357.7 |
| C-N | [CH2]CC(O)OC + [NH2] | 364.9 |
| C-O | C[O] + NCC[CH]O | 368.5 |
| C-C | CO[CH]O + [CH2]CN | 382.8 |
| C-H | CO[C](O)CCN + [H] | 389.8 |
| C-H | COC(O)C[CH]N + [H] | 391.7 |
| C-H | [CH2]OC(O)CCN + [H] | 398.4 |
| N-H | COC(O)CC[NH] + [H] | 413.7 |
| C-H | COC(O)[CH]CN + [H] | 418.9 |
| C-O | CO[CH]CCN + [OH] | 422.1 |
| O-H | COC([O])CCN + [H] | 448.3 |

CC(=O)CNC(C(=O)O)C(C)(C)C:

| bond | radicals formed | enthalpy of homolysis (kJ/mol) |
| --- | --- | --- |
| C-C | CC(=O)CN[CH]C(=O)O + C[C](C)C | 278.0 |
| C-C | C[C]=O + [CH2]NC(C(=O)O)C(C)(C)C | 322.8 |
| C-H | CC(=O)[CH]NC(C(=O)O)C(C)(C)C + [H] | 323.1 |
| C-N | CC(=O)C[NH] + CC(C)(C)[CH]C(=O)O | 324.1 |
| C-N | [CH2]C(C)=O + CC(C)(C)C([NH])C(=O)O | 329.6 |
| C-H | CC(=O)CN[C](C(=O)O)C(C)(C)C + [H] | 343.4 |
| C-C | CC(=O)CN[CH]C(C)(C)C + O=[C]O | 353.2 |
| C-C | [CH3] + CC(C)(C)C(NC[C]=O)C(=O)O | 359.6 |
| C-C | C[C](C)C(NCC(C)=O)C(=O)O + [CH3] | 360.0 |
| C-H | [CH2]C(=O)CNC(C(=O)O)C(C)(C)C + [H] | 403.9 |
| N-H | CC(=O)C[N]C(C(=O)O)C(C)(C)C + [H] | 411.3 |
| C-H | [CH2]C(C)(C)C(NCC(C)=O)C(=O)O + [H] | 429.4 |
| C-O | CC(=O)CNC([C]=O)C(C)(C)C + [OH] | 452.8 |